**Calculated reaction enthalpies from bond strengths (gas phase, 298.15 K, bond dissociation enthalpies in kcal/mol, ±0.6 kcal/mol)**

O=CCC(=O)c1ccc(Cl)cc1 + hydrogen peroxide (OO) -> O=CCC(=O)c1ccc(Cl)c(O)c1 + water (O); broken C-H in O=CCC(=O)c1ccc(Cl)cc1 114.6, O-O in hydrogen peroxide (OO) 50.1; formed C-O in O=CCC(=O)c1ccc(Cl)c(O)c1 114.4, H-O in water (O) 118.6; ΔH 164.7 - 233.0 = -68.3 kcal/mol